Effects of one substituent (computed, gas phase)

Length of the C:O bond:

substituent,molecule,length of the C:O bond (Å)
nitro,CS(=O)(=O)c1cc([N+](=O)[O-])on1,1.333
amino,CS(=O)(=O)c1cc(N)on1,1.341
trifluoromethyl,CS(=O)(=O)c1cc(C(F)(F)F)on1,1.342
bromo,CS(=O)(=O)c1cc(Br)on1,1.342
acetamido,CC(=O)Nc1cc(S(C)(=O)=O)no1,1.344
H,CS(=O)(=O)c1ccon1,1.344
dimethylamino,CN(C)c1cc(S(C)(=O)=O)no1,1.346
methylthio,CSc1cc(S(C)(=O)=O)no1,1.347
fluoromethyl,CS(=O)(=O)c1cc(CF)on1,1.349
cyclopropyl,CS(=O)(=O)c1cc(C2CC2)on1,1.349
methyl,Cc1cc(S(C)(=O)=O)no1,1.349
formyl,CS(=O)(=O)c1cc(C=O)on1,1.350
carbamoyl,CS(=O)(=O)c1cc(C(N)=O)on1,1.350
propynyl,CC#Cc1cc(S(C)(=O)=O)no1,1.356

substituent,molecule,length of the C:O bond (Å)
amino,CN(C)c1cc(N)no1,1.338
cyclopropyl,CN(C)c1cc(C2CC2)no1,1.339
mercapto,CN(C)c1cc(S)no1,1.340
tert-butyl,CN(C)c1cc(C(C)(C)C)no1,1.340
H,CN(C)c1ccno1,1.340
acetamido,CC(=O)Nc1cc(N(C)C)on1,1.341
methylthio,CSc1cc(N(C)C)on1,1.341
hydroxy,CN(C)c1cc(O)no1,1.342
carboxymethyl,CN(C)c1cc(CC(=O)O)no1,1.342
4-cyanophenyl,CN(C)c1cc(-c2ccc(C#N)cc2)no1,1.342
methoxy,COc1cc(N(C)C)on1,1.343
cyano,CN(C)c1cc(C#N)no1,1.344
methylsulfonyl,CN(C)c1cc(S(C)(=O)=O)no1,1.346
nitro,CN(C)c1cc([N+](=O)[O-])no1,1.349

Length of the C=O bond:

substituent,molecule,length of the C=O bond (Å)
methyl,CNCC(=O)O,1.199
2-oxopropyl,CC(=O)CNCC(=O)O,1.199
cyclobutyl,O=C(O)CNC1CCC1,1.199
isopropyl,CC(C)NCC(=O)O,1.200
tert-butyl,CC(C)(C)NCC(=O)O,1.200
nitro,O=C(O)CN[N+](=O)[O-],1.200
acetoxy,CC(=O)ONCC(=O)O,1.201
dimethylamino,CN(C)NCC(=O)O,1.201
fluoro,O=C(O)CNF,1.201
dimethylphosphino,CP(C)NCC(=O)O,1.201
chloro,O=C(O)CNCl,1.201
hydroxy,O=C(O)CNO,1.201
methoxy,CONCC(=O)O,1.201
trimethylsilyl,C[Si](C)(C)NCC(=O)O,1.201
2-furyl,O=C(O)CNc1ccco1,1.202
trifluoromethyl,O=C(O)CNC(F)(F)F,1.202
4-(trifluoromethyl)phenyl,O=C(O)CNc1ccc(C(F)(F)F)cc1,1.202
fluoromethyl,O=C(O)CNCF,1.202
cyano,N#CNCC(=O)O,1.202
4-cyanophenyl,N#Cc1ccc(NCC(=O)O)cc1,1.202
4-nitrophenyl,O=C(O)CNc1ccc([N+](=O)[O-])cc1,1.202
H,NCC(=O)O,1.202
silyl,O=C(O)CN[SiH3],1.202
chloromethyl,O=C(O)CNCCl,1.202
4-methoxyphenyl,COc1ccc(NCC(=O)O)cc1,1.202
phenyl,O=C(O)CNc1ccccc1,1.202
4-methylphenyl,Cc1ccc(NCC(=O)O)cc1,1.202
propargyl,C#CCNCC(=O)O,1.202
methylsulfonyl,CS(=O)(=O)NCC(=O)O,1.202
propynyl,CC#CNCC(=O)O,1.202
vinyl,C=CNCC(=O)O,1.203
difluoromethyl,O=C(O)CNC(F)F,1.203
mercapto,O=C(O)CNS,1.203
carboxy,O=C(O)CNC(=O)O,1.203
isopropenyl,C=C(C)NCC(=O)O,1.203
formyl,O=CNCC(=O)O,1.203
methoxymethyl,COCNCC(=O)O,1.203
dihydroxyboryl,O=C(O)CNB(O)O,1.204
carbamoyl,NC(=O)NCC(=O)O,1.204
2-hydroxyethyl,O=C(O)CNCCO,1.207